Calculated geometry and vibrations (isolated molecules, Å, at the energy minimum)

N#C[C@@H](C[C@@H]1CO1)[C@@H]1CO1, C7H9NO2

Vibrational wavenumbers, cm⁻¹: 54, 65, 104, 128, 150, 221, 264, 342, 384, 406, 467, 542, 673, 767, 834, 847, 878, 910, 928, 953, 994, 1046, 1097, 1112, 1122, 1156, 1163, 1171, 1176, 1196, 1254, 1270, 1291, 1297, 1329, 1360, 1459, 1463, 1476, 1536, 1537, 2292, 3051, 3069, 3105, 3112, 3115, 3139, 3169, 3213, 3213
Zero-point energy: 4.147 eV
Entropy at 298.15 K (vibrations below 60 cm^-1 counted as 60): 412.8 J/(mol K)
Rotational constants (GHz): 1.730, 1.064, 0.759

19
N#C[C@@H](C[C@@H]1CO1)[C@@H]1CO1
H 0.95 -2.85 0.86
H 0.16 -1.21 -1.79
N 1.24 2.08 -2.25
C 1.35 -0.89 -0.06
C -0.76 1.26 0.45
H -2.84 0.56 0.54
O -1.69 2.34 0.44
C -2.07 1.11 1.06
H -0.70 -1.40 -0.26
C -0.49 0.64 -0.90
H 2.71 -2.32 0.93
H -2.16 1.15 2.14
O 1.27 -0.81 1.37
H -1.43 0.63 -1.45
C 1.67 -2.05 0.77
H 2.17 -0.33 -0.49
C 0.46 1.46 -1.66
C 0.04 -0.80 -0.79
H 0.10 1.41 1.09

N#C[C@@H](C[C@@H]1CO1)[C@H]1CO1, C7H9NO2

Vibrational wavenumbers, cm⁻¹: 55, 61, 107, 130, 148, 221, 261, 343, 399, 408, 469, 521, 676, 766, 834, 847, 876, 915, 934, 963, 977, 1061, 1090, 1111, 1120, 1157, 1166, 1170, 1180, 1194, 1256, 1272, 1294, 1298, 1323, 1364, 1456, 1463, 1479, 1536, 1536, 2291, 3052, 3068, 3108, 3115, 3117, 3137, 3170, 3212, 3216
Zero-point energy: 4.149 eV
Entropy at 298.15 K (vibrations below 60 cm^-1 counted as 60): 412.9 J/(mol K)
Rotational constants (GHz): 1.699, 1.089, 0.770

19
N#C[C@@H](C[C@@H]1CO1)[C@H]1CO1
H 0.66 -0.89 1.24
C 2.74 -0.32 0.79
H 1.47 0.57 -1.33
C 0.55 -1.28 -1.54
C -0.58 0.76 -0.71
O 1.93 0.80 1.18
C 0.73 -0.03 -0.79
H 3.40 -0.14 -0.05
H -3.71 0.18 0.78
H -2.00 -0.93 -0.66
C -1.71 -0.03 -0.12
N 0.38 -2.28 -2.11
C -2.72 0.61 0.72
H -2.64 1.67 0.92
H -0.40 1.64 -0.11
H 3.16 -0.89 1.61
H -0.87 1.08 -1.72
O -1.69 -0.19 1.30
C 1.30 -0.32 0.58

N#C[C@@H](C[C@H]1CO1)[C@@H]1CO1, C7H9NO2

Vibrational wavenumbers, cm⁻¹: 52, 70, 80, 126, 157, 214, 256, 363, 380, 437, 498, 569, 585, 797, 816, 843, 879, 901, 952, 975, 1010, 1026, 1092, 1109, 1132, 1150, 1166, 1171, 1181, 1187, 1245, 1284, 1300, 1304, 1352, 1372, 1445, 1460, 1489, 1537, 1539, 2291, 3050, 3060, 3115, 3116, 3127, 3136, 3141, 3212, 3222
Zero-point energy: 4.152 eV
Entropy at 298.15 K (vibrations below 60 cm^-1 counted as 60): 414.2 J/(mol K)
Rotational constants (GHz): 1.832, 0.943, 0.696

19
N#C[C@@H](C[C@H]1CO1)[C@@H]1CO1
C 1.98 -2.27 -0.02
C 0.87 -1.53 0.57
C -0.77 1.88 -0.20
C -1.08 0.44 1.73
N -1.80 0.20 2.60
H 2.22 -2.11 -1.06
C -1.55 1.69 -1.42
H -1.74 0.69 -1.79
O -0.18 2.11 -1.48
O 2.22 -1.15 0.84
C 0.07 -0.54 -0.22
H -2.27 2.45 -1.71
H 0.63 -0.25 -1.11
H 0.37 -1.97 1.43
C -0.19 0.73 0.60
H 2.27 -3.23 0.40
H -0.87 -0.99 -0.53
H 0.77 1.06 1.01
H -0.94 2.78 0.38

N#C[C@@H](C[C@H]1CO1)[C@H]1CO1, C7H9NO2

Vibrational wavenumbers, cm⁻¹: 57, 62, 86, 121, 143, 212, 262, 337, 389, 433, 490, 516, 596, 790, 829, 854, 878, 906, 945, 970, 997, 1075, 1093, 1119, 1135, 1150, 1165, 1170, 1179, 1187, 1241, 1266, 1290, 1294, 1338, 1364, 1454, 1460, 1482, 1535, 1538, 2290, 3048, 3068, 3110, 3114, 3122, 3135, 3137, 3211, 3221
Zero-point energy: 4.145 eV
Entropy at 298.15 K (vibrations below 60 cm^-1 counted as 60): 416.7 J/(mol K)
Rotational constants (GHz): 1.942, 0.876, 0.667

19
N#C[C@@H](C[C@H]1CO1)[C@H]1CO1
H 1.11 2.15 0.71
H 0.08 0.23 -1.48
C 0.61 0.40 -0.54
C 0.31 2.87 -1.20
O -1.10 -2.19 -0.90
O -0.72 2.46 -0.30
H -1.10 -0.09 0.66
C -0.08 -0.46 0.53
C -1.31 -2.73 0.42
H -1.21 -3.80 0.49
H 0.67 3.88 -1.04
C -0.14 -1.91 0.12
H -2.14 -2.29 0.96
H 0.82 -2.40 -0.02
H 0.17 2.57 -2.23
C 0.57 1.85 -0.18
C 0.62 -0.35 1.82
N 1.20 -0.27 2.81
H 1.64 0.07 -0.66

N#CCSC(=O)CC#N, C5H4N2OS

Vibrational wavenumbers, cm⁻¹: 32, 48, 76, 115, 190, 238, 320, 339, 342, 451, 497, 515, 594, 613, 742, 874, 917, 953, 975, 1111, 1224, 1227, 1277, 1314, 1440, 1446, 1754, 2301, 2304, 3073, 3089, 3127, 3150
Zero-point energy: 2.273 eV
Entropy at 298.15 K (vibrations below 60 cm^-1 counted as 60): 410.8 J/(mol K)
Rotational constants (GHz): 2.944, 0.814, 0.726

13
N#CCSC(=O)CC#N
N 2.00 -2.78 -1.09
S 0.45 0.35 -0.98
H -0.57 -2.61 0.75
C -0.54 1.85 -0.85
H 0.73 -1.81 1.63
C 1.23 -2.40 -0.31
C -0.13 2.68 0.28
O -1.30 -0.13 0.93
N 0.20 3.34 1.17
H -1.58 1.57 -0.74
H -0.40 2.40 -1.78
C -0.35 -0.55 0.32
C 0.25 -1.91 0.65

N#C[C@@H]1CCC[C@@H]1O[C@@H]1OCNC[C@@H]1CN, C11H19N3O2

Vibrational wavenumbers, cm⁻¹: 28, 61, 70, 86, 98, 132, 137, 165, 195, 209, 237, 246, 277, 322, 367, 389, 402, 466, 514, 524, 535, 571, 608, 643, 676, 720, 801, 808, 832, 855, 883, 901, 906, 937, 944, 964, 981, 994, 1011, 1024, 1031, 1053, 1066, 1071, 1094, 1101, 1135, 1172, 1178, 1187, 1193, 1216, 1228, 1250, 1263, 1293, 1304, 1309, 1311, 1336, 1341, 1343, 1350, 1361, 1374, 1379, 1393, 1410, 1417, 1422, 1441, 1490, 1492, 1496, 1503, 1504, 1512, 1520, 1659, 2293, 2998, 3020, 3039, 3042, 3048, 3060, 3070, 3073, 3084, 3091, 3094, 3105, 3113, 3134, 3137, 3140, 3515, 3520, 3610
Zero-point energy: 8.363 eV
Entropy at 298.15 K (vibrations below 60 cm^-1 counted as 60): 520.2 J/(mol K)
Rotational constants (GHz): 0.694, 0.495, 0.341

35
N#C[C@@H]1CCC[C@@H]1O[C@@H]1OCNC[C@@H]1CN
C -0.69 2.50 1.33
H 0.96 -1.71 1.98
H -1.39 1.21 -3.10
H 1.15 -0.09 -2.14
H -1.89 -0.89 0.02
H 0.58 -0.80 3.44
C 1.57 1.61 2.00
H 1.84 1.98 1.01
H 1.97 2.32 2.73
H -1.26 -0.26 1.92
H 1.09 -3.46 -0.71
H -0.27 1.60 3.16
C -0.25 0.06 1.66
H 0.34 -0.61 -3.62
H 0.24 -2.80 -2.77
C -1.38 0.96 -2.04
O -0.08 0.03 0.26
H 2.76 0.10 3.07
C 2.10 0.17 2.21
H -0.62 1.59 -1.57
H -2.68 2.14 -0.98
C 0.85 -2.42 -0.89
N -1.26 3.28 0.70
O -0.42 -2.22 -0.25
C 0.40 -0.78 -2.54
N -2.66 1.21 -1.37
C 0.04 1.50 2.11
C -0.95 -0.49 -1.88
C -0.90 -0.90 -0.41
H 2.66 -0.15 1.34
H -1.70 -1.14 -2.34
H 1.59 -1.78 -0.41
N 0.86 -2.14 -2.29
C 0.85 -0.71 2.38
H -3.43 1.13 -2.02